Bond strengths (calculated, gas phase, 298.15 K, machine-learned potential, ±0.6 kcal/mol):

**CC(=O)Oc1nc(C(C)=O)co1**

| bond | radicals formed | bond dissociation enthalpy (kcal/mol) |
| --- | --- | --- |
| C-C | [CH3] + CC(=O)c1coc(O[C]=O)n1 | 95.9 |
| C-O | C[C]=O + CC(=O)c1coc([O])n1 | 63.4 |
| C-O | CC([O])=O + CC(=O)c1co[c]n1 | 106.2 |
| C-C | CC(=O)Oc1n[c]co1 + C[C]=O | 105.5 |
| C-C | CC(=O)Oc1nc([C]=O)co1 + [CH3] | 88.2 |
| C-H | [CH2]C(=O)Oc1nc(C(C)=O)co1 + [H] | 98.7 |
| C-H | [CH2]C(=O)c1coc(OC(C)=O)n1 + [H] | 95.7 |
| C-H | CC(=O)Oc1nc(C(C)=O)[c]o1 + [H] | 122.7 |

**CC(=O)Oc1nc(C(F)(F)F)co1**

| bond | radicals formed | bond dissociation enthalpy (kcal/mol) |
| --- | --- | --- |
| C-C | [CH3] + O=[C]Oc1nc(C(F)(F)F)co1 | 96.2 |
| C-O | C[C]=O + [O]c1nc(C(F)(F)F)co1 | 65.5 |
| C-O | CC([O])=O + FC(F)(F)c1co[c]n1 | 106.8 |
| C-C | CC(=O)Oc1n[c]co1 + F[C](F)F | 115.1 |
| C-F | CC(=O)Oc1nc([C](F)F)co1 + [F] | 120.9 |
| C-H | [CH2]C(=O)Oc1nc(C(F)(F)F)co1 + [H] | 98.8 |
| C-H | CC(=O)Oc1nc(C(F)(F)F)[c]o1 + [H] | 123.1 |